Calculated conformers (gas phase, atoms numbered as in the SMILES, hydrogens last, machine-learned potential, ±0.1 kcal/mol)

COC(=O)CO[SiH2]c1ccc(OC)cc1

conformer: shape, energy above the lowest (kcal/mol)
1: C1-O2-C3-O4 -2°; O2-C3-C5-O6 171°; C3-C5-O6-Si7 56°; C5-O6-Si7-C8 27°; O6-Si7-C8-C9 76°, 0.00
2: C1-O2-C3-O4 -1°; O2-C3-C5-O6 171°; C3-C5-O6-Si7 57°; C5-O6-Si7-C8 27°; O6-Si7-C8-C9 -103°, 0.01
3: C1-O2-C3-O4 -1°; O2-C3-C5-O6 176°; C3-C5-O6-Si7 97°; C5-O6-Si7-C8 -35°; O6-Si7-C8-C9 -67°, 1.24
4: C1-O2-C3-O4 0°; O2-C3-C5-O6 -180°; C3-C5-O6-Si7 95°; C5-O6-Si7-C8 -36°; O6-Si7-C8-C9 -68°, 1.26

COC(=O)CO[SiH3]

1: C1-O2-C3-O4 1°; O2-C3-C5-O6 -167°; C3-C5-O6-Si7 -48°, 0.00
2: C1-O2-C3-O4 0°; O2-C3-C5-O6 4°; C3-C5-O6-Si7 -90°, 2.17
3: C1-O2-C3-O4 0°; O2-C3-C5-O6 179°; C3-C5-O6-Si7 180°, 2.50
4: C1-O2-C3-O4 0°; O2-C3-C5-O6 -7°; C3-C5-O6-Si7 166°, 2.84

COC(=O)[SiH2]OCB(O)O

1: C1-O2-C3-O4 0°; O2-C3-Si5-O6 174°; C3-Si5-O6-C7 63°; Si5-O6-C7-B8 177°; O6-C7-B8-O9 -178°; hydrogen bond O10-H···O6 2.17 Å, 0.00
2: C1-O2-C3-O4 0°; O2-C3-Si5-O6 5°; C3-Si5-O6-C7 -66°; Si5-O6-C7-B8 -179°; O6-C7-B8-O9 -2°; hydrogen bond O9-H···O6 2.17 Å, 0.19
3: C1-O2-C3-O4 -177°; O2-C3-Si5-O6 59°; C3-Si5-O6-C7 60°; Si5-O6-C7-B8 175°; O6-C7-B8-O9 179°; hydrogen bond O10-H···O6 2.17 Å, 7.73

COC(=O)[SiH2]OCC1CC1

1: C1-O2-C3-O4 0°; O2-C3-Si5-O6 -165°; C3-Si5-O6-C7 -56°; Si5-O6-C7-C8 -53°; O6-C7-C8-C9 87°, 0.00
2: C1-O2-C3-O4 0°; O2-C3-Si5-O6 -169°; C3-Si5-O6-C7 -64°; Si5-O6-C7-C8 -179°; O6-C7-C8-C9 -82°, 1.08
3: C1-O2-C3-O4 0°; O2-C3-Si5-O6 -171°; C3-Si5-O6-C7 -63°; Si5-O6-C7-C8 -174°; O6-C7-C8-C9 -153°, 1.10
4: C1-O2-C3-O4 0°; O2-C3-Si5-O6 -155°; C3-Si5-O6-C7 -68°; Si5-O6-C7-C8 108°; O6-C7-C8-C9 148°, 1.25
5: C1-O2-C3-O4 0°; O2-C3-Si5-O6 174°; C3-Si5-O6-C7 61°; Si5-O6-C7-C8 176°; O6-C7-C8-C9 -152°, 1.35

COC(=O)[SiH2]OC[C@H]1CO1

1: C1-O2-C3-O4 -1°; O2-C3-Si5-O6 -169°; C3-Si5-O6-C7 41°; Si5-O6-C7-C8 61°; O6-C7-C8-C9 -133°, 0.00
2: C1-O2-C3-O4 -3°; O2-C3-Si5-O6 -16°; C3-Si5-O6-C7 -81°; Si5-O6-C7-C8 67°; O6-C7-C8-C9 -143°, 0.63
3: C1-O2-C3-O4 1°; O2-C3-Si5-O6 5°; C3-Si5-O6-C7 49°; Si5-O6-C7-C8 56°; O6-C7-C8-C9 -140°, 0.78
4: C1-O2-C3-O4 -6°; O2-C3-Si5-O6 -67°; C3-Si5-O6-C7 53°; Si5-O6-C7-C8 -104°; O6-C7-C8-C9 -23°, 1.39
5: C1-O2-C3-O4 0°; O2-C3-Si5-O6 166°; C3-Si5-O6-C7 65°; Si5-O6-C7-C8 164°; O6-C7-C8-C9 -151°, 1.52

COC(=O)[SiH2]OCN

1: C1-O2-C3-O4 0°; O2-C3-Si5-O6 167°; C3-Si5-O6-C7 60°; Si5-O6-C7-N8 -101°; O6-C7-N8-H16 61°; hydrogen bond N8-H···O4 2.21 Å, 0.00
2: C1-O2-C3-O4 1°; O2-C3-Si5-O6 -168°; C3-Si5-O6-C7 -63°; Si5-O6-C7-N8 -174°; O6-C7-N8-H16 58°, 1.69
3: C1-O2-C3-O4 0°; O2-C3-Si5-O6 -13°; C3-Si5-O6-C7 67°; Si5-O6-C7-N8 168°; O6-C7-N8-H16 61°, 2.04
4: C1-O2-C3-O4 0°; O2-C3-Si5-O6 73°; C3-Si5-O6-C7 58°; Si5-O6-C7-N8 171°; O6-C7-N8-H16 59°, 3.36
5: C1-O2-C3-O4 1°; O2-C3-Si5-O6 7°; C3-Si5-O6-C7 -167°; Si5-O6-C7-N8 166°; O6-C7-N8-H16 60°, 3.66